## Isomers of C17H24N2O3S2 (calculated, gas phase, 298.15 K, machine-learned potential, ±0.3 kcal/mol)

{"isomer": "C=C[C@H](C(=O)c1ccccn1)[C@H]1[C@H](S)C[C@H](S(C)(=O)=O)N[C@H]1CC", "delta_h_relative_to_the_lowest_isomer_listed_kcal_per_mol": 0.0}
{"isomer": "C=C[C@H](C(=O)c1ccccn1)[C@H]1[C@@H](S)C[C@@H](S(C)(=O)=O)N[C@@H]1CC", "delta_h_relative_to_the_lowest_isomer_listed_kcal_per_mol": 0.6}
{"isomer": "C=C[C@H](C(=O)c1ccccn1)[C@H]1[C@@H](S)C[C@H](S(C)(=O)=O)N[C@H]1CC", "delta_h_relative_to_the_lowest_isomer_listed_kcal_per_mol": 2.4}
{"isomer": "C=C[C@H](C(=O)c1ccccn1)[C@H]1[C@H](S)C[C@@H](S(C)(=O)=O)N[C@H]1CC", "delta_h_relative_to_the_lowest_isomer_listed_kcal_per_mol": 4.1}